**Vibrations (calculated, gas phase, harmonic)**

**O=C[C@H]([SiH3])/C=C/CO, C5H10O2Si**

Harmonic vibrations (cm^-1): 39, 87, 97, 110, 144, 160, 214, 292, 321, 348, 423, 482, 574, 634, 707, 730, 850, 928, 942, 958, 961, 963, 995, 1005, 1054, 1104, 1128, 1147, 1207, 1261, 1320, 1342, 1385, 1420, 1425, 1513, 1710, 1762, 2250, 2272, 2279, 2928, 3024, 3049, 3096, 3144, 3164, 3838
Zero-point energy: 363.6 kJ/mol
Entropy at 298.15 K (vibrations below 60 cm^-1 counted as 60): 422.7 J/(mol K)
Rotational constants (GHz): 2.560, 0.801, 0.653

**O=C[C@H]([SiH3])/C=C\CO, C5H10O2Si**

Harmonic vibrations (cm^-1): 96, 109, 135, 142, 150, 195, 245, 292, 322, 509, 519, 536, 578, 638, 704, 759, 820, 914, 936, 948, 962, 963, 977, 999, 1062, 1072, 1093, 1144, 1215, 1288, 1348, 1373, 1421, 1428, 1448, 1515, 1696, 1765, 2248, 2276, 2285, 2935, 3018, 3052, 3099, 3154, 3174, 3789
Zero-point energy: 366.9 kJ/mol
Entropy at 298.15 K (vibrations below 60 cm^-1 counted as 60): 402.3 J/(mol K)
Rotational constants (GHz): 2.364, 1.195, 1.013

**COc1ccc(C[C@H](S)OC(C)=O)cc1, C11H14O3S**

Harmonic vibrations (cm^-1): 22, 38, 44, 65, 78, 100, 111, 168, 177, 208, 242, 263, 302, 336, 349, 361, 422, 438, 458, 468, 529, 556, 607, 646, 656, 726, 745, 801, 825, 836, 848, 858, 904, 948, 965, 976, 1002, 1032, 1049, 1073, 1083, 1114, 1134, 1183, 1196, 1211, 1218, 1238, 1269, 1276, 1290, 1336, 1353, 1360, 1378, 1413, 1455, 1480, 1480, 1484, 1487, 1507, 1518, 1556, 1630, 1665, 1795, 2712, 3022, 3054, 3065, 3090, 3103, 3118, 3141, 3158, 3168, 3181, 3182, 3206, 3221
Zero-point energy: 608.7 kJ/mol
Entropy at 298.15 K (vibrations below 60 cm^-1 counted as 60): 532.1 J/(mol K)
Rotational constants (GHz): 0.984, 0.256, 0.229

**CS(=O)(=O)c1nc([N+](=O)[O-])ns1, C3H3N3O4S2**

Harmonic vibrations (cm^-1): 24, 34, 96, 100, 191, 200, 223, 256, 306, 309, 374, 422, 490, 522, 554, 589, 648, 704, 777, 788, 817, 865, 962, 982, 984, 1103, 1195, 1306, 1356, 1378, 1401, 1417, 1455, 1461, 1516, 1626, 3062, 3169, 3183
Zero-point energy: 220.4 kJ/mol
Entropy at 298.15 K (vibrations below 60 cm^-1 counted as 60): 444.6 J/(mol K)
Rotational constants (GHz): 1.596, 0.459, 0.387

**CC(=O)c1ccc(OC(F)(F)F)s1, C7H5F3O2S**

Harmonic vibrations (cm^-1): 14, 58, 86, 104, 114, 118, 169, 263, 278, 326, 385, 436, 465, 496, 553, 569, 606, 609, 625, 678, 685, 754, 803, 818, 893, 912, 942, 1047, 1051, 1097, 1224, 1226, 1245, 1264, 1307, 1321, 1389, 1399, 1478, 1486, 1505, 1593, 1730, 3050, 3122, 3169, 3221, 3254
Zero-point energy: 298.7 kJ/mol
Entropy at 298.15 K (vibrations below 60 cm^-1 counted as 60): 463.2 J/(mol K)
Rotational constants (GHz): 2.194, 0.330, 0.302